Bonds broken and formed (calculated, gas phase, 298.15 K, bond dissociation enthalpies in kcal/mol, ±0.5 kcal/mol):

N#CC1CCN(N)CC1 + [H][H] → C#N + NN1CCCCC1: ΔH -1.3 kcal/mol
  broken: C-C in N#CC1CCN(N)CC1 120.2, H-H in [H][H] 104.1
  formed: C-H in C#N 126.3, C-H in NN1CCCCC1 99.3